**Computed deprotonation enthalpies of C#CCN1CC1c1ccc(C)cc1 (isolated molecules, 298.15 K, ±2 kJ/mol)**

ion formed	atom	deprotonation enthalpy (kJ/mol)
[C-]#CCN1CC1c1ccc(C)cc1	C	1551.7